Geometry of CC(C)(C)c1cccc(C(=O)N(C(N)=O)[C@H]2C[C@@H]3CSC[C@H]3N2)c1, C18H25N3O2S, computed (gas phase, Å, at the energy minimum):

49
CC(C)(C)c1cccc(C(=O)N(C(N)=O)[C@H]2C[C@@H]3CSC[C@H]3N2)c1
H 4.0256 -0.0557 2.6937
C 1.5092 0.6365 0.2113
H -0.7266 0.7690 -0.7251
H -4.7394 -0.0093 -0.3687
C -2.3724 0.1903 -1.9931
H -2.7612 1.1328 -1.6045
C 1.8829 2.8014 -0.8040
H -2.5823 -3.5007 -0.3083
C 2.2240 2.4788 1.5579
H -2.3901 0.2298 -3.0783
H 1.9045 3.4233 -1.6872
H -0.7810 -2.0371 -1.3494
H 3.5154 1.3106 3.6870
C 1.8750 1.1265 1.4626
C -2.8595 -2.6570 0.3232
C 3.2535 0.2998 3.3762
C 1.5509 -1.2075 2.3829
C 1.5011 1.4684 -0.9113
N -0.9048 -1.2970 -0.6628
C 0.8177 0.7749 3.6867
S -4.6717 -2.3683 0.2302
H 2.2949 -1.6396 1.7124
C 1.8749 0.2486 2.7093
N 0.7861 -0.5826 -4.6060
O 1.8926 1.3035 -3.2171
H 0.8131 0.1693 4.5941
H -5.3074 -1.0469 -1.6936
H -0.1759 0.7302 3.2396
C -2.2902 -1.3660 -0.2083
H 0.7165 -1.2379 -5.3612
H 1.4468 0.1781 -4.5862
C -0.0064 -0.8130 -3.5495
H 2.4984 2.8956 2.5178
H 2.5121 4.3446 0.5444
H 3.2607 -0.3351 4.2631
H 0.5718 -1.3139 1.9151
H 1.5529 -1.7897 3.3047
H 1.0156 1.8084 3.9706
H -2.4316 -0.5860 0.5511
C -0.9236 -0.0329 -1.4293
H 1.2038 -0.3934 0.0977
C -4.5526 -0.9299 -0.9208
C 2.2306 3.3061 0.4425
N 0.1445 0.0443 -2.4237
H -3.0442 -1.8372 -2.1286
O -0.8329 -1.7097 -3.5076
H -2.5904 -2.8664 1.3550
C -3.1306 -1.0035 -1.4273
C 1.1999 0.9458 -2.2772

Rotational constants (GHz): 0.268, 0.166, 0.118